## Effects of one substituent (calculated, isolated molecules, 298.15 K, from a machine-learned potential, ±0.5 kcal/mol)

### Bond dissociation enthalpy

| substituent | molecule | product | bond dissociation enthalpy (kcal/mol) |
| --- | --- | --- | --- |
| dimethylamino | COc1ccnc(N(C)C)n1 | COc1c[c]nc(N(C)C)n1 + [H] | 106.9 |
| tert-butyl | COc1ccnc(C(C)(C)C)n1 | COc1c[c]nc(C(C)(C)C)n1 + [H] | 107.3 |
| cyclopropyl | COc1ccnc(C2CC2)n1 | COc1c[c]nc(C2CC2)n1 + [H] | 107.4 |
| phenyl | COc1ccnc(-c2ccccc2)n1 | COc1c[c]nc(-c2ccccc2)n1 + [H] | 107.4 |
| methyl | COc1ccnc(C)n1 | COc1c[c]nc(C)n1 + [H] | 107.5 |
| ethyl | CCc1nccc(OC)n1 | CCc1n[c]cc(OC)n1 + [H] | 107.5 |
| isopropyl | COc1ccnc(C(C)C)n1 | COc1c[c]nc(C(C)C)n1 + [H] | 107.6 |
| amino | COc1ccnc(N)n1 | COc1c[c]nc(N)n1 + [H] | 107.7 |
| aminomethyl | COc1ccnc(CN)n1 | COc1c[c]nc(CN)n1 + [H] | 107.7 |
| vinyl | C=Cc1nccc(OC)n1 | C=Cc1n[c]cc(OC)n1 + [H] | 107.7 |
| benzyl | COc1ccnc(Cc2ccccc2)n1 | COc1c[c]nc(Cc2ccccc2)n1 + [H] | 107.8 |
| methylthio | COc1ccnc(SC)n1 | COc1c[c]nc(SC)n1 + [H] | 107.9 |
| H | COc1ccncn1 | COc1c[c]ncn1 + [H] | 108.0 |
| ethynyl | C#Cc1nccc(OC)n1 | C#Cc1n[c]cc(OC)n1 + [H] | 108.1 |
| methoxycarbonyl | COC(=O)c1nccc(OC)n1 | COC(=O)c1n[c]cc(OC)n1 + [H] | 108.1 |
| methoxy | COc1ccnc(OC)n1 | COc1c[c]nc(OC)n1 + [H] | 108.2 |
| acetamido | COc1ccnc(NC(C)=O)n1 | COc1c[c]nc(NC(C)=O)n1 + [H] | 108.2 |
| mercapto | COc1ccnc(S)n1 | COc1c[c]nc(S)n1 + [H] | 108.2 |
| acetyl | COc1ccnc(C(C)=O)n1 | COc1c[c]nc(C(C)=O)n1 + [H] | 108.3 |
| carbamoyl | COc1ccnc(C(N)=O)n1 | COc1c[c]nc(C(N)=O)n1 + [H] | 108.6 |
| formyl | COc1ccnc(C=O)n1 | COc1c[c]nc(C=O)n1 + [H] | 108.6 |
| hydroxy | COc1ccnc(O)n1 | COc1c[c]nc(O)n1 + [H] | 108.7 |
| hydroxymethyl | COc1ccnc(CO)n1 | COc1c[c]nc(CO)n1 + [H] | 108.7 |
| bromo | COc1ccnc(Br)n1 | COc1c[c]nc(Br)n1 + [H] | 108.7 |
| chloro | COc1ccnc(Cl)n1 | COc1c[c]nc(Cl)n1 + [H] | 108.8 |
| trifluoromethyl | COc1ccnc(C(F)(F)F)n1 | COc1c[c]nc(C(F)(F)F)n1 + [H] | 108.9 |
| acetoxy | COc1ccnc(OC(C)=O)n1 | COc1c[c]nc(OC(C)=O)n1 + [H] | 108.9 |
| fluoro | COc1ccnc(F)n1 | COc1c[c]nc(F)n1 + [H] | 109.2 |
| cyano | COc1ccnc(C#N)n1 | COc1c[c]nc(C#N)n1 + [H] | 109.2 |
| methylsulfonyl | COc1ccnc(S(C)(=O)=O)n1 | COc1c[c]nc(S(C)(=O)=O)n1 + [H] | 109.4 |
| nitro | COc1ccnc([N+](=O)[O-])n1 | COc1c[c]nc([N+](=O)[O-])n1 + [H] | 109.5 |
| carboxy | COc1ccnc(C(=O)O)n1 | COc1c[c]nc(C(=O)O)n1 + [H] | 109.6 |

| substituent | molecule | product | bond dissociation enthalpy (kcal/mol) |
| --- | --- | --- | --- |
| 4-nitrophenyl | O=[N+]([O-])c1ccc(C2CO2)cc1 | O=[N+]([O-])c1ccc([C]2CO2)cc1 + [H] | 95.1 |
| 2-thienyl | c1csc(C2CO2)c1 | c1csc([C]2CO2)c1 + [H] | 95.2 |
| 4-cyanophenyl | N#Cc1ccc(C2CO2)cc1 | N#Cc1ccc([C]2CO2)cc1 + [H] | 95.4 |
| 4-(trifluoromethyl)phenyl | FC(F)(F)c1ccc(C2CO2)cc1 | FC(F)(F)c1ccc([C]2CO2)cc1 + [H] | 96.5 |
| silyl | [SiH3]C1CO1 | [SiH3][C]1CO1 + [H] | 96.7 |
| 4-pyridyl | c1cc(C2CO2)ccn1 | c1cc([C]2CO2)ccn1 + [H] | 96.9 |
| dihydroxyboryl | OB(O)C1CO1 | OB(O)[C]1CO1 + [H] | 96.9 |
| 4-chlorophenyl | Clc1ccc(C2CO2)cc1 | Clc1ccc([C]2CO2)cc1 + [H] | 97.0 |
| 2-furyl | c1coc(C2CO2)c1 | c1coc([C]2CO2)c1 + [H] | 97.0 |
| propynyl | CC#CC1CO1 | CC#C[C]1CO1 + [H] | 97.2 |
| 4-aminophenyl | Nc1ccc(C2CO2)cc1 | Nc1ccc([C]2CO2)cc1 + [H] | 97.2 |
| formyl | O=CC1CO1 | O=C[C]1CO1 + [H] | 97.2 |
| 4-methoxyphenyl | COc1ccc(C2CO2)cc1 | COc1ccc([C]2CO2)cc1 + [H] | 97.4 |
| ethynyl | C#CC1CO1 | C#C[C]1CO1 + [H] | 97.4 |
| 4-fluorophenyl | Fc1ccc(C2CO2)cc1 | Fc1ccc([C]2CO2)cc1 + [H] | 97.6 |
| dimethylphosphino | CP(C)C1CO1 | CP(C)[C]1CO1 + [H] | 97.8 |
| acetyl | CC(=O)C1CO1 | CC(=O)[C]1CO1 + [H] | 98.1 |
| dimethylamino | CN(C)C1CO1 | CN(C)[C]1CO1 + [H] | 98.3 |
| methylthio | CSC1CO1 | CS[C]1CO1 + [H] | 98.9 |
| mercapto | SC1CO1 | S[C]1CO1 + [H] | 99.1 |
| carboxy | O=C(O)C1CO1 | O=C(O)[C]1CO1 + [H] | 101.3 |
| methoxycarbonyl | COC(=O)C1CO1 | COC(=O)[C]1CO1 + [H] | 101.5 |
| bromo | BrC1CO1 | Br[C]1CO1 + [H] | 101.6 |
| 2-oxopropyl | CC(=O)CC1CO1 | CC(=O)C[C]1CO1 + [H] | 101.9 |
| cyclobutyl | C1CC(C2CO2)C1 | C1CC([C]2CO2)C1 + [H] | 102.0 |
| 2-hydroxyethyl | OCCC1CO1 | OCC[C]1CO1 + [H] | 102.4 |
| acetamido | CC(=O)NC1CO1 | CC(=O)N[C]1CO1 + [H] | 102.4 |
| methoxy | COC1CO1 | CO[C]1CO1 + [H] | 102.7 |
| hydroxy | OC1CO1 | O[C]1CO1 + [H] | 102.7 |
| aminomethyl | NCC1CO1 | NC[C]1CO1 + [H] | 103.2 |
| propargyl | C#CCC1CO1 | C#CC[C]1CO1 + [H] | 103.9 |
| H | C1CO1 | [CH]1CO1 + [H] | 103.9 |
| phenoxy | c1ccc(OC2CO2)cc1 | c1ccc(O[C]2CO2)cc1 + [H] | 104.0 |
| methylsulfonyl | CS(=O)(=O)C1CO1 | CS(=O)(=O)[C]1CO1 + [H] | 104.3 |
| amino | NC1CO1 | N[C]1CO1 + [H] | 104.3 |
| chloromethyl | ClCC1CO1 | ClC[C]1CO1 + [H] | 104.6 |
| difluoromethyl | FC(F)C1CO1 | FC(F)[C]1CO1 + [H] | 105.0 |
| acetoxy | CC(=O)OC1CO1 | CC(=O)O[C]1CO1 + [H] | 105.7 |
| trifluoromethyl | FC(F)(F)C1CO1 | FC(F)(F)[C]1CO1 + [H] | 105.7 |
| fluoro | FC1CO1 | F[C]1CO1 + [H] | 106.1 |

### Deprotonation enthalpy

| substituent | molecule | product | deprotonation enthalpy (kcal/mol) |
| --- | --- | --- | --- |
| carboxy | COC(N)C(=O)OCC(=O)O | CO[C-](N)C(=O)OCC(=O)O | 350.4 |
| nitro | COC(N)C(=O)OC[N+](=O)[O-] | CO[C-](N)C(=O)OC[N+](=O)[O-] | 357.4 |
| methylsulfonyl | COC(N)C(=O)OCS(C)(=O)=O | CO[C-](N)C(=O)OCS(C)(=O)=O | 357.8 |
| bromo | COC(N)C(=O)OCBr | CO[C-](N)C(=O)OCBr | 359.6 |
| cyano | COC(N)C(=O)OCC#N | CO[C-](N)C(=O)OCC#N | 361.1 |
| carbamoyl | COC(N)C(=O)OCC(N)=O | CO[C-](N)C(=O)OCC(N)=O | 361.9 |
| chloro | COC(N)C(=O)OCCl | CO[C-](N)C(=O)OCCl | 362.3 |
| hydroxymethyl | COC(N)C(=O)OCCO | CO[C-](N)C(=O)OCCO | 362.6 |
| trifluoromethyl | COC(N)C(=O)OCC(F)(F)F | CO[C-](N)C(=O)OCC(F)(F)F | 363.5 |
| acetamido | COC(N)C(=O)OCNC(C)=O | CO[C-](N)C(=O)OCNC(C)=O | 363.5 |
| formyl | COC(N)C(=O)OCC=O | CO[C-](N)C(=O)OCC=O | 363.9 |
| fluoro | COC(N)C(=O)OCF | CO[C-](N)C(=O)OCF | 364.4 |
| acetoxy | COC(N)C(=O)OCOC(C)=O | CO[C-](N)C(=O)OCOC(C)=O | 365.2 |
| hydroxy | COC(N)C(=O)OCO | CO[C-](N)C(=O)OCO | 365.7 |
| mercapto | COC(N)C(=O)OCS | CO[C-](N)C(=O)OCS | 365.9 |
| methylthio | COC(N)C(=O)OCSC | CO[C-](N)C(=O)OCSC | 365.9 |
| acetyl | COC(N)C(=O)OCC(C)=O | CO[C-](N)C(=O)OCC(C)=O | 366.7 |
| methoxy | COCOC(=O)C(N)OC | COCOC(=O)[C-](N)OC | 367.6 |
| methoxycarbonyl | COC(=O)COC(=O)C(N)OC | COC(=O)COC(=O)[C-](N)OC | 368.6 |
| benzyl | COC(N)C(=O)OCCc1ccccc1 | CO[C-](N)C(=O)OCCc1ccccc1 | 368.9 |
| ethynyl | C#CCOC(=O)C(N)OC | C#CCOC(=O)[C-](N)OC | 369.8 |
| phenyl | COC(N)C(=O)OCc1ccccc1 | CO[C-](N)C(=O)OCc1ccccc1 | 370.3 |
| aminomethyl | COC(N)C(=O)OCCN | CO[C-](N)C(=O)OCCN | 370.6 |
| tert-butyl | COC(N)C(=O)OCC(C)(C)C | CO[C-](N)C(=O)OCC(C)(C)C | 372.0 |
| vinyl | C=CCOC(=O)C(N)OC | C=CCOC(=O)[C-](N)OC | 372.8 |
| amino | COC(N)C(=O)OCN | CO[C-](N)C(=O)OCN | 373.1 |
| cyclopropyl | COC(N)C(=O)OCC1CC1 | CO[C-](N)C(=O)OCC1CC1 | 373.3 |
| isopropyl | COC(N)C(=O)OCC(C)C | CO[C-](N)C(=O)OCC(C)C | 373.4 |
| dimethylamino | COC(N)C(=O)OCN(C)C | CO[C-](N)C(=O)OCN(C)C | 373.4 |
| ethyl | CCCOC(=O)C(N)OC | CCCOC(=O)[C-](N)OC | 373.9 |
| methyl | CCOC(=O)C(N)OC | CCOC(=O)[C-](N)OC | 374.2 |
| H | COC(=O)C(N)OC | COC(=O)[C-](N)OC | 375.0 |